Computed geometry (gas phase, Å, at the energy minimum)

C=C[C@H](C(=O)c1ccccn1)[C@H]1[C@@H](S)C[C@@H](S(C)(=O)=O)N[C@@H]1CC, C17H24N2O3S2:

Rotational constants (GHz): 0.390, 0.124, 0.119

48
C=C[C@H](C(=O)c1ccccn1)[C@H]1[C@@H](S)C[C@@H](S(C)(=O)=O)N[C@@H]1CC
C -0.083 2.594 2.282
C -0.500 1.516 1.618
C -0.300 1.345 0.142
C -1.647 1.345 -0.564
O -2.683 1.061 0.001
C -1.668 1.669 -2.034
C -2.850 1.494 -2.750
C -2.851 1.792 -4.104
C -1.677 2.259 -4.684
C -0.549 2.403 -3.883
N -0.532 2.112 -2.583
C 0.454 0.068 -0.316
C 1.932 -0.008 0.116
S 2.898 1.486 -0.247
C 2.124 -0.459 1.560
C 1.373 -1.761 1.779
S 1.483 -2.334 3.472
C 0.806 -1.028 4.449
O 2.873 -2.480 3.794
O 0.596 -3.461 3.576
N -0.025 -1.598 1.449
C -0.268 -1.245 0.044
C 0.064 -2.376 -0.940
C -0.563 -2.166 -2.313
H -0.263 2.706 3.342
H 0.438 3.400 1.780
H -1.033 0.729 2.133
H 0.266 2.188 -0.257
H -3.728 1.133 -2.236
H -3.746 1.665 -4.697
H -1.631 2.506 -5.734
H 0.381 2.766 -4.301
H 0.473 0.142 -1.404
H 2.411 -0.750 -0.529
H 2.418 2.226 0.760
H 1.732 0.307 2.227
H 3.183 -0.598 1.771
H 1.880 -2.581 1.245
H -0.178 -0.780 4.061
H 0.736 -1.435 5.455
H 1.474 -0.172 4.429
H -0.517 -2.457 1.670
H -1.346 -1.073 -0.025
H -0.315 -3.308 -0.513
H 1.144 -2.501 -1.040
H -1.643 -2.034 -2.227
H -0.162 -1.286 -2.817
H -0.382 -3.023 -2.959

CC(=O)O[C@@H]1CC[C@H](C)CC1, C9H16O2:

Rotational constants (GHz): 2.094, 0.626, 0.618

27
CC(=O)O[C@@H]1CC[C@H](C)CC1
C -0.475 3.506 1.175
C 0.610 2.471 1.105
O 1.596 2.450 1.798
O 0.336 1.559 0.158
C 1.303 0.491 -0.004
C 1.120 -0.035 -1.415
C -0.230 -0.720 -1.600
C -0.448 -1.829 -0.575
C -1.803 -2.493 -0.763
C -0.298 -1.266 0.836
C 1.054 -0.589 1.037
H -1.420 3.024 1.415
H -0.586 3.987 0.206
H -0.227 4.239 1.933
H 2.294 0.921 0.130
H 1.924 -0.751 -1.605
H 1.242 0.785 -2.123
H -1.029 0.019 -1.495
H -0.302 -1.127 -2.611
H 0.335 -2.584 -0.721
H -1.901 -2.914 -1.764
H -1.955 -3.296 -0.041
H -2.604 -1.764 -0.627
H -1.098 -0.540 1.009
H -0.428 -2.061 1.572
H 1.138 -0.156 2.033
H 1.853 -1.329 0.940

C[Si](C)(C)c1nnc(OCCO)c2nscc12, C10H15N3O2SSi:

Rotational constants (GHz): 0.487, 0.285, 0.194

32
C[Si](C)(C)c1nnc(OCCO)c2nscc12
C -1.960 -2.599 1.709
Si -0.948 -2.323 0.162
C -2.018 -2.386 -1.351
C 0.429 -3.583 0.067
C -0.176 -0.600 0.276
N -0.497 0.224 -0.692
N -0.016 1.520 -0.727
C 0.759 1.984 0.209
O 1.203 3.233 0.189
C 0.671 4.142 -0.800
C 1.157 3.890 -2.220
O 0.272 3.133 -3.006
C 1.180 1.168 1.315
N 1.976 1.550 2.310
S 2.157 0.275 3.308
C 1.191 -0.812 2.457
C 0.695 -0.162 1.335
H -1.359 -2.529 2.617
H -2.760 -1.862 1.783
H -2.418 -3.590 1.693
H -1.432 -2.194 -2.249
H -2.799 -1.629 -1.303
H -2.489 -3.366 -1.446
H 1.097 -3.536 0.927
H 0.015 -4.592 0.025
H 1.030 -3.431 -0.830
H 1.024 5.105 -0.443
H -0.418 4.110 -0.767
H 1.261 4.855 -2.715
H 2.155 3.438 -2.168
H -0.008 2.391 -2.449
H 1.028 -1.826 2.784

NC(=O)/C=C/[C@H](O)c1ccc(Cl)cc1, C10H10ClNO2:

Rotational constants (GHz): 1.343, 0.232, 0.218

24
NC(=O)/C=C/[C@H](O)c1ccc(Cl)cc1
N 3.840 -1.019 -2.308
C 3.268 -0.531 -1.174
O 3.827 0.285 -0.465
C 1.912 -1.073 -0.889
C 1.263 -0.683 0.206
C -0.101 -1.152 0.598
O -0.544 -2.102 -0.359
C -1.058 0.015 0.712
C -1.402 0.746 -0.426
C -2.284 1.813 -0.341
C -2.818 2.153 0.898
Cl -3.917 3.486 1.010
C -2.488 1.444 2.042
C -1.606 0.371 1.938
H 3.399 -1.731 -2.856
H 4.771 -0.724 -2.536
H 1.467 -1.787 -1.568
H 1.742 0.032 0.866
H -0.024 -1.621 1.586
H -1.457 -2.315 -0.156
H -0.973 0.475 -1.381
H -2.555 2.384 -1.216
H -2.915 1.724 2.993
H -1.346 -0.191 2.826

NC(=O)/C=C\[C@H](O)c1ccc(Cl)cc1, C10H10ClNO2:

Rotational constants (GHz): 2.312, 0.219, 0.207

24
NC(=O)/C=C\[C@H](O)c1ccc(Cl)cc1
N 0.375 4.560 -0.514
C -0.127 3.344 -0.191
O -1.309 3.074 -0.368
C 0.854 2.403 0.401
C 0.666 1.081 0.486
C -0.558 0.331 -0.009
O -1.682 0.611 0.797
C -0.306 -1.156 -0.017
C -1.059 -2.024 0.765
C -0.801 -3.392 0.749
C 0.214 -3.884 -0.056
Cl 0.536 -5.586 -0.082
C 0.977 -3.034 -0.848
C 0.710 -1.673 -0.821
H 1.356 4.755 -0.457
H -0.234 5.224 -0.955
H 1.770 2.832 0.790
H 1.443 0.489 0.953
H -0.756 0.651 -1.037
H -1.895 1.533 0.590
H -1.849 -1.625 1.382
H -1.384 -4.071 1.354
H 1.760 -3.437 -1.472
H 1.299 -1.007 -1.440

C[C@]1(OC[C@H]2CCCS[C@@H]2NN)N[C@H]2CCOC[C@H]2CS1, C14H27N3O2S2:

Rotational constants (GHz): 0.379, 0.198, 0.167

48
C[C@]1(OC[C@H]2CCCS[C@@H]2NN)N[C@H]2CCOC[C@H]2CS1
C -1.218 1.266 2.816
C -0.465 1.291 1.492
O -0.686 0.128 0.723
C -0.292 -1.117 1.302
C -0.952 -2.237 0.517
C -2.479 -2.251 0.634
C -3.240 -1.178 -0.150
C -2.662 -0.927 -1.547
S -1.773 -2.367 -2.189
C -0.430 -2.256 -0.934
N 0.566 -3.289 -1.113
N -0.001 -4.586 -0.919
N 0.941 1.471 1.768
C 1.859 1.845 0.684
C 2.245 0.647 -0.179
C 3.223 1.071 -1.260
O 2.681 2.100 -2.068
C 2.425 3.254 -1.294
C 1.388 3.008 -0.201
C 0.008 2.756 -0.788
S -1.238 2.639 0.513
H -0.754 0.563 3.504
H -2.252 0.972 2.641
H -1.208 2.255 3.269
H 0.795 -1.216 1.276
H -0.613 -1.173 2.344
H -0.600 -3.168 0.966
H -2.810 -3.229 0.284
H -2.749 -2.189 1.691
H -4.279 -1.499 -0.239
H -3.233 -0.230 0.388
H -3.439 -0.686 -2.269
H -1.956 -0.097 -1.521
H 0.068 -1.312 -1.155
H 0.953 -3.201 -2.046
H -0.509 -4.891 -1.743
H 0.761 -5.228 -0.756
H 1.031 2.134 2.526
H 2.771 2.176 1.190
H 2.692 -0.125 0.449
H 1.359 0.222 -0.647
H 3.453 0.244 -1.928
H 4.161 1.420 -0.807
H 2.077 4.019 -1.987
H 3.361 3.603 -0.836
H 1.330 3.912 0.414
H -0.012 1.858 -1.404
H -0.299 3.596 -1.412